# Calculated bond lengths and angles (isolated molecules, atoms numbered as in the SMILES, hydrogens last)

## COB(O)[C@@]1(S(=O)(=O)c2cccs2)C[C@@]1(C(N)=O)S(N)(=O)=O

| bond | length (Å) |
| --- | --- |
| C1-O2 | 1.423 |
| O2-B3 | 1.366 |
| B3-O4 | 1.351 |
| B3-C5 | 1.595 |
| C5-S6 | 1.775 |
| S6=O7 | 1.439 |
| S6=O8 | 1.431 |
| S6-C9 | 1.742 |
| C9:C10 | 1.373 |
| C10:C11 | 1.414 |
| C11:C12 | 1.371 |
| C12:S13 | 1.702 |
| C5-C14 | 1.504 |
| C14-C15 | 1.498 |
| C15-C16 | 1.517 |
| C16-N17 | 1.350 |
| C16=O18 | 1.221 |
| C15-S19 | 1.790 |
| S19-N20 | 1.621 |
| S19=O21 | 1.419 |
| S19=O22 | 1.434 |
| C15-C5 | 1.527 |
| S13:C9 | 1.713 |

| angle | value (degrees) |
| --- | --- |
| C1-O2-B3 | 119.0 |
| O2-B3-O4 | 126.0 |
| O2-B3-C5 | 117.4 |
| O4-B3-C5 | 116.3 |
| B3-C5-S6 | 111.7 |
| B3-C5-C14 | 118.4 |
| B3-C5-C15 | 121.5 |
| S6-C5-C14 | 116.1 |
| S6-C5-C15 | 120.3 |
| C14-C5-C15 | 59.2 |
| C5-S6-O7 | 109.4 |
| C5-S6-O8 | 105.1 |
| C5-S6-C9 | 106.0 |
| O7-S6-O8 | 120.4 |

## COB(O)[C@@]1(S(=O)(=O)c2cccs2)C[C@]1(C(N)=O)S(N)(=O)=O

| bond | length (Å) |
| --- | --- |
| C1-O2 | 1.428 |
| O2-B3 | 1.356 |
| B3-O4 | 1.355 |
| B3-C5 | 1.596 |
| C5-S6 | 1.800 |
| S6=O7 | 1.426 |
| S6=O8 | 1.441 |
| S6-C9 | 1.735 |
| C9:C10 | 1.371 |
| C10:C11 | 1.415 |
| C11:C12 | 1.369 |
| C12:S13 | 1.706 |
| C5-C14 | 1.513 |
| C14-C15 | 1.493 |
| C15-C16 | 1.524 |
| C16-N17 | 1.340 |
| C16=O18 | 1.222 |
| C15-S19 | 1.794 |
| S19-N20 | 1.625 |
| S19=O21 | 1.424 |
| S19=O22 | 1.423 |
| C15-C5 | 1.520 |
| S13:C9 | 1.718 |

| angle | value (degrees) |
| --- | --- |
| C1-O2-B3 | 119.0 |
| O2-B3-O4 | 119.9 |
| O2-B3-C5 | 117.2 |
| O4-B3-C5 | 122.9 |
| B3-C5-S6 | 104.4 |
| B3-C5-C14 | 121.5 |
| B3-C5-C15 | 122.9 |
| S6-C5-C14 | 115.8 |
| S6-C5-C15 | 127.3 |
| C14-C5-C15 | 59.0 |
| C5-S6-O7 | 111.1 |
| C5-S6-O8 | 100.9 |
| C5-S6-C9 | 107.8 |
| O7-S6-O8 | 119.7 |

## COB(O)[C@@]1([N+](=O)[O-])C[C@@]1(F)S

| bond | length (Å) |
| --- | --- |
| C1-O2 | 1.427 |
| O2-B3 | 1.348 |
| B3-O4 | 1.350 |
| B3-C5 | 1.587 |
| C5-N6 | 1.482 |
| N6=O7 | 1.213 |
| N6-O8 | 1.231 |
| C5-C9 | 1.508 |
| C9-C10 | 1.482 |
| C10-F11 | 1.365 |
| C10-S12 | 1.766 |
| C10-C5 | 1.526 |

| angle | value (degrees) |
| --- | --- |
| C1-O2-B3 | 118.8 |
| O2-B3-O4 | 121.8 |
| O2-B3-C5 | 115.5 |
| O4-B3-C5 | 122.7 |
| B3-C5-N6 | 116.0 |
| B3-C5-C9 | 121.4 |
| B3-C5-C10 | 121.0 |
| N6-C5-C9 | 115.9 |
| N6-C5-C10 | 111.4 |
| C9-C5-C10 | 58.5 |
| C5-N6-O7 | 119.7 |
| C5-N6-O8 | 115.8 |
| O7-N6-O8 | 124.5 |
| C5-C9-C10 | 61.4 |